## Reaction energies, computed (isolated molecules, 298.15 K, ±0.8 kcal/mol)

reaction                                                                                     reaction enthalpy (kcal/mol)  Gibbs energy of reaction (kcal/mol)
COC(=O)C1CC(OC(C)=O)CCC1Cl + ClCl ⇌ CC(=O)OC1CCC(Cl)C(C(=O)OCCl)C1 + Cl                      -27.6                         -26.8
COC(=O)C1CC(OC(C)=O)CCC1Cl ⇌ COC(=O)C1C=CCC(OC(C)=O)C1 + Cl                                  16.4                          5.3
COC(=O)C1CC(OC(C)=O)CCC1Cl + O ⇌ CC(=O)OC1CCC(Cl)C(C(=O)O)C1 + CO                            5.9                           4.4
COC(=O)C1CC(OC(C)=O)CCC1Cl + O ⇌ COC(=O)C1CC(OC(C)=O)CCC1O + Cl                              3.1                           3.9
COC(=O)C1CCC(Br)C(SC)C1 + Cl ⇌ COC(=O)C1CCC(Cl)C(SC)C1 + Br                                  2.1                           2.0
COC(=O)C1CCC(Br)C(SC)C1 ⇌ COC(=O)C1CCC=C(SC)C1 + Br                                          16.1                          4.6
COC(=O)C1CCC(Br)C(SC)C1 + N ⇌ COC(=O)C1CCC(N)C(SC)C1 + Br                                    5.1                           5.4
COC(=O)C1CCC(Br)C(SC)C1 + C ⇌ COC=O + CSC1CC(C)CCC1Br                                        9.4                           7.5
COC(=O)C1CCC(C(C)=O)C(CN)C1 + C ⇌ CC + COC(=O)C1CCC(C=O)C(CN)C1                              11.3                          10.0
COC(=O)C1CCC(C(C)=O)C(CN)C1 + CN ⇌ CN=C(C)C1CCC(C(=O)OC)CC1CN + O                            1.7                           2.2
COC(=O)C1CCC(C(C)=O)C(CN)C1 + [H][H] ⇌ COC(=O)C1CCC(C(C)O)C(CN)C1                            -12.6                         -2.9
COC(=O)C1CCC(C(C)=O)C(CN)C1 + O ⇌ COC(=O)C1CCC(C(C)(O)O)C(CN)C1                              -0.6                          11.9
COC(=O)C1CCC(C(C)C)C([N+](=O)[O-])C1 + 3 [H][H] ⇌ COC(=O)C1CCC(C(C)C)C(N)C1 + 2 O            -101.4                        -98.5
COC(=O)C1CCC(C(C)C)C([N+](=O)[O-])C1 + ClCl ⇌ COC(=O)C1CCC(C(C)CCl)C([N+](=O)[O-])C1 + Cl    -28.0                         -27.0
COC(=O)C1CCC(C(C)C)C([N+](=O)[O-])C1 + O ⇌ CC(C)C1CCC(C(=O)O)CC1[N+](=O)[O-] + CO            7.8                           6.7
COC(=O)C1CCC(C(C)C)C([N+](=O)[O-])C1 + ClCl ⇌ COC(=O)C1CCC(Cl)(C(C)C)C([N+](=O)[O-])C1 + Cl  -28.9                         -27.6
COC(=O)C1CCC(C=O)C(S)C1 + CN ⇌ CN=CC1CCC(C(=O)OC)CC1S + O                                    -3.9                          -1.7
COC(=O)C1CCC(C=O)C(S)C1 + C ⇌ C=O + COC(=O)C1CCC(C)C(S)C1                                    10.2                          8.6
COC(=O)C1CCC(C=O)C(S)C1 + CO ⇌ COC(=O)C1CCC(C(O)OC)C(S)C1                                    -12.8                         0.8
COC(=O)C1CCC(C=O)C(S)C1 + OO ⇌ COC(=O)C1CCC(C(=O)O)C(S)C1 + O                                -87.0                         -85.9
COC(=O)C1CCC(CO)C(CN)C1 + C ⇌ CN + COC(=O)C1CCC(CO)C(C)C1                                    5.8                           2.7
COC(=O)C1CCC(CO)C(CN)C1 ⇌ C=C1CCC(C(=O)OC)CC1CN + O                                          8.4                           -3.9
COC(=O)C1CCC(CO)C(CN)C1 ⇌ COC(=O)C1CCC(C=O)C(CN)C1 + [H][H]                                  17.8                          8.0
COC(=O)C1CCC(CO)C(CN)C1 + O ⇌ CO + NCC1CC(C(=O)O)CCC1CO                                      6.5                           4.3
COC(=O)C1CCC(CO)C(CO)C1 + O ⇌ CO + O=C(O)C1CCC(CO)C(CO)C1                                    4.9                           3.6
COC(=O)C1CCC(CO)C(CO)C1 + C ⇌ CO + COC(=O)C1CCC(C)C(CO)C1                                    7.5                           4.5
COC(=O)C1CCC(CO)C(CO)C1 ⇌ C=C1CCC(C(=O)OC)CC1CO + O                                          8.0                           -2.7
COC(=O)C1CCC(CO)C(CO)C1 + C ⇌ CC1CCC(CO)C(CO)C1 + COC=O                                      8.5                           6.4
COC(=O)C1CCC(Cl)C(SC)C1 + O ⇌ CO + CSC1CC(C(=O)O)CCC1Cl                                      5.2                           3.9
COC(=O)C1CCC(Cl)C(SC)C1 + ClCl ⇌ COC(=O)C1CC(SC)C(Cl)CC1Cl + Cl                              -30.0                         -29.2
COC(=O)C1CCC(Cl)C(SC)C1 + ClCl ⇌ COC(=O)C1CCC(Cl)C(SCCl)C1 + Cl                              -27.1                         -26.3
COC(=O)C1CCC(Cl)C(SC)C1 ⇌ COC(=O)C1CCC=C(SC)C1 + Cl                                          13.9                          2.6
COC(=O)C1CCC(OC(C)=O)C(Cl)C1 ⇌ COC(=O)C1CC=C(OC(C)=O)CC1 + Cl                                16.6                          5.1
COC(=O)C1CCC(OC(C)=O)C(Cl)C1 ⇌ COC(=O)C1C=CC(OC(C)=O)CC1 + Cl                                16.8                          5.6
COC(=O)C1CCC(OC(C)=O)C(Cl)C1 + C ⇌ CC + COC(=O)C1CCC(OC=O)C(Cl)C1                            10.7                          10.1
COC(=O)C1CCC(OC(C)=O)C(Cl)C1 + O ⇌ COC(=O)C1CCC(OC(C)=O)C(O)C1 + Cl                          4.2                           4.4
COC(=O)C1CCC(S)CC1C + O ⇌ CC1CC(S)CCC1C(=O)O + CO                                            6.5                           5.2
COC(=O)C1CCC(S)CC1C + ClCl ⇌ COC(=O)C1C(C)CC(S)CC1Cl + Cl                                    -30.0                         -29.0
COC(=O)C1CCC(S)CC1C + C ⇌ CC1CCC(S)CC1C + COC=O                                              9.6                           7.6
COC(=O)C1CCC(S)CC1C + ClCl ⇌ CC1CC(S)CCC1C(=O)OCCl + Cl                                      -26.8                         -25.9
COC1CC(CO)CCC1Br + C ⇌ CO + COC1CC(C)CCC1Br                                                  5.3                           3.5
COC1CC(CO)CCC1Br + N ⇌ COC1CC(CO)CCC1N + Br                                                  4.1                           4.7
COC1CC(CO)CCC1Br ⇌ COC1CC(C=O)CCC1Br + [H][H]                                                16.5                          8.3
COC1CC(CO)CCC1Br ⇌ C=C1CCC(Br)C(OC)C1 + O                                                    7.0                           -3.6